Computed geometry (gas phase, Å, at the energy minimum)

COCNS(=O)(=O)CCN, C4H12N2O3S

Rotational constants (GHz): 1.640, 0.776, 0.626

22
COCNS(=O)(=O)CCN
C 1.460 2.860 -0.034
O 1.412 1.448 -0.009
C 1.264 0.974 1.315
N 1.216 -0.453 1.337
S -0.142 -1.259 0.902
O 0.099 -2.627 1.224
O -1.235 -0.539 1.479
C -0.276 -1.142 -0.862
C -1.550 -1.831 -1.369
N -2.801 -1.134 -1.125
H 1.574 3.159 -1.071
H 0.540 3.293 0.368
H 2.308 3.236 0.544
H 0.340 1.352 1.756
H 2.115 1.297 1.922
H 2.064 -0.946 1.103
H 0.617 -1.627 -1.257
H -0.250 -0.083 -1.117
H -1.611 -2.827 -0.930
H -1.438 -1.969 -2.444
H -2.802 -0.239 -1.596
H -2.905 -0.942 -0.137

COCNS(=O)(=O)CN(C)C, C5H14N2O3S

Rotational constants (GHz): 1.172, 0.824, 0.562

25
COCNS(=O)(=O)CN(C)C
C 1.907 -1.632 -2.154
O 1.079 -0.726 -1.454
C 1.571 0.597 -1.567
N 0.749 1.511 -0.838
S 0.839 1.546 0.800
O 0.109 2.698 1.215
O 2.213 1.366 1.147
C -0.054 0.097 1.347
N -1.400 0.113 0.828
C -1.845 -1.225 0.467
C -2.335 0.752 1.745
H 1.954 -1.381 -3.217
H 2.920 -1.635 -1.745
H 1.471 -2.620 -2.041
H 2.586 0.659 -1.170
H 1.570 0.899 -2.618
H -0.212 1.574 -1.146
H 0.013 0.098 2.442
H 0.506 -0.745 0.948
H -1.898 -1.898 1.334
H -2.838 -1.159 0.026
H -1.164 -1.644 -0.271
H -3.310 0.818 1.267
H -2.442 0.182 2.679
H -1.991 1.755 1.976

COCNS(=O)(=O)COC(C)=O, C5H11NO5S

Rotational constants (GHz): 1.311, 0.574, 0.481

23
COCNS(=O)(=O)COC(C)=O
C -2.118 -2.653 1.050
O -1.160 -1.653 0.772
C 0.098 -2.225 0.474
N 1.038 -1.210 0.105
S 0.831 -0.433 -1.319
O 2.027 0.291 -1.587
O 0.304 -1.397 -2.231
C -0.482 0.797 -1.081
O 0.019 2.114 -0.965
C 0.706 2.379 0.165
C 1.240 3.774 0.155
O 0.861 1.567 1.041
H -2.253 -3.316 0.191
H -1.823 -3.252 1.917
H -3.055 -2.150 1.267
H 0.004 -2.929 -0.354
H 0.491 -2.742 1.353
H 1.277 -0.550 0.836
H -1.063 0.493 -0.213
H -1.073 0.771 -1.990
H 1.637 4.015 1.134
H 0.461 4.476 -0.131
H 2.033 3.831 -0.589

COCNS(=O)(=O)C[N+](=O)[O-], C3H8N2O5S

Rotational constants (GHz): 1.207, 0.925, 0.630

19
COCNS(=O)(=O)C[N+](=O)[O-]
C -2.354 0.214 -0.109
O -1.439 -0.679 -0.726
C -0.837 -1.560 0.183
N 0.238 -0.981 0.968
S 1.668 -0.678 0.271
O 2.556 -0.240 1.289
O 1.958 -1.765 -0.600
C 1.442 0.707 -0.850
N 1.274 1.987 -0.111
O 0.394 2.026 0.739
O 2.008 2.907 -0.414
H -1.850 0.888 0.586
H -2.807 0.801 -0.901
H -3.134 -0.342 0.417
H -1.575 -1.945 0.891
H -0.414 -2.374 -0.396
H -0.006 -0.283 1.656
H 2.335 0.785 -1.460
H 0.542 0.532 -1.435

COCS(=O)(=O)NCBr, C3H8BrNO3S

Rotational constants (GHz): 1.768, 0.504, 0.445

17
COCS(=O)(=O)NCBr
C -0.605 -0.335 -2.295
O -0.911 -0.847 -1.000
C -1.505 0.081 -0.155
S -0.288 1.007 0.783
O -1.002 1.796 1.733
O 0.637 1.571 -0.147
N 0.478 -0.171 1.631
C 1.732 -0.691 1.210
Br 3.278 0.315 1.890
H 0.112 0.482 -2.237
H -1.517 0.007 -2.789
H -0.181 -1.163 -2.854
H -2.101 0.831 -0.684
H -2.120 -0.437 0.577
H 0.316 -0.093 2.624
H 1.805 -0.656 0.131
H 1.871 -1.697 1.583

COCS(=O)(=O)NCC(F)(F)F, C4H8F3NO3S

Rotational constants (GHz): 1.296, 0.489, 0.420

20
COCS(=O)(=O)NCC(F)(F)F
C -1.370 1.258 1.960
O -0.510 0.129 1.824
C 0.840 0.455 1.751
S 1.364 0.756 0.060
O 0.551 1.808 -0.461
O 2.787 0.822 0.081
N 0.971 -0.589 -0.763
C -0.391 -0.885 -1.143
C -0.424 -1.452 -2.544
F 0.005 -0.587 -3.455
F -1.672 -1.805 -2.863
F 0.343 -2.549 -2.635
H -1.303 1.913 1.093
H -2.376 0.863 2.052
H -1.116 1.817 2.862
H 1.430 -0.387 2.108
H 1.101 1.355 2.316
H 1.604 -1.361 -0.622
H -0.872 -1.602 -0.479
H -0.961 0.040 -1.143